## Calculated conformers (isolated molecules, atoms numbered as in the SMILES, hydrogens last, machine-learned potential, ±0.004 eV)

### CC(=O)CC[C@@H](O)[C@@H](O)C(C)C

| conformer | shape | energy above the lowest (eV) |
| --- | --- | --- |
| 1 | C1-C2-C4-C5 177°; C2-C4-C5-C6 79°; C4-C5-C6-O7 -63°; C5-C6-O7-H21 -10°; C5-C6-C8-O9 -75°; hydrogen bond O7-H···O3 1.89 Å; hydrogen bond O9-H···O7 2.11 Å | 0.000 |
| 2 | C1-C2-C4-C5 -95°; C2-C4-C5-C6 -81°; C4-C5-C6-O7 65°; C5-C6-O7-H21 -53°; C5-C6-C8-O9 -66°; hydrogen bond O7-H···O3 1.91 Å; hydrogen bond O9-H···O7 2.14 Å | 0.057 |
| 3 | C1-C2-C4-C5 -179°; C2-C4-C5-C6 -83°; C4-C5-C6-O7 53°; C5-C6-O7-H21 32°; C5-C6-C8-O9 -173°; hydrogen bond O7-H···O3 2.01 Å; hydrogen bond O9-H···O7 2.06 Å | 0.074 |
| 4 | C1-C2-C4-C5 -176°; C2-C4-C5-C6 -84°; C4-C5-C6-O7 55°; C5-C6-O7-H21 24°; C5-C6-C8-O9 63°; hydrogen bond O7-H···O3 1.96 Å | 0.077 |
| 5 | C1-C2-C4-C5 173°; C2-C4-C5-C6 172°; C4-C5-C6-O7 58°; C5-C6-O7-H21 -62°; C5-C6-C8-O9 -65°; hydrogen bond O9-H···O7 2.17 Å | 0.148 |

### CC(=O)CC[C@@H](O)[C@H](O)C(C)C

| conformer | shape | energy above the lowest (eV) |
| --- | --- | --- |
| 1 | C1-C2-C4-C5 177°; C2-C4-C5-C6 91°; C4-C5-C6-O7 175°; C5-C6-O7-H21 81°; C5-C6-C8-O9 -63°; hydrogen bond O7-H···O9 2.28 Å; hydrogen bond O9-H···O3 1.94 Å | 0.000 |
| 2 | C1-C2-C4-C5 95°; C2-C4-C5-C6 53°; C4-C5-C6-O7 45°; C5-C6-O7-H21 -78°; C5-C6-C8-O9 -180°; hydrogen bond O7-H···O3 2.04 Å; hydrogen bond O9-H···O7 2.17 Å | 0.029 |
| 3 | C1-C2-C4-C5 -163°; C2-C4-C5-C6 -76°; C4-C5-C6-O7 80°; C5-C6-O7-H21 -31°; C5-C6-C8-O9 -60°; hydrogen bond O7-H···O3 1.81 Å; hydrogen bond O9-H···O7 2.26 Å | 0.036 |
| 4 | C1-C2-C4-C5 -170°; C2-C4-C5-C6 71°; C4-C5-C6-O7 57°; C5-C6-O7-H21 164°; C5-C6-C8-O9 -175°; hydrogen bond O7-H···O9 2.18 Å | 0.061 |
| 5 | C1-C2-C4-C5 -89°; C2-C4-C5-C6 -70°; C4-C5-C6-O7 70°; C5-C6-O7-H21 -73°; C5-C6-C8-O9 -177°; hydrogen bond O7-H···O3 2.01 Å; hydrogen bond O9-H···O7 2.10 Å | 0.099 |

### CC(=O)NC[C@@H](C=O)c1ccc(N)cc1

| conformer | shape | energy above the lowest (eV) |
| --- | --- | --- |
| 1 | C1-C2-N4-C5 -174°; C2-N4-C5-C6 77°; N4-C5-C6-C7 63°; C5-C6-C7-O8 6°; C5-C6-C9-C10 -74° | 0.000 |
| 2 | C1-C2-N4-C5 173°; C2-N4-C5-C6 -65°; N4-C5-C6-C7 -175°; C5-C6-C7-O8 8°; C5-C6-C9-C10 -72° | 0.047 |
| 3 | C1-C2-N4-C5 174°; C2-N4-C5-C6 -102°; N4-C5-C6-C7 -66°; C5-C6-C7-O8 8°; C5-C6-C9-C10 -85° | 0.055 |
| 4 | C1-C2-N4-C5 175°; C2-N4-C5-C6 -67°; N4-C5-C6-C7 -177°; C5-C6-C7-O8 9°; C5-C6-C9-C10 107° | 0.055 |
| 5 | C1-C2-N4-C5 172°; C2-N4-C5-C6 -64°; N4-C5-C6-C7 -175°; C5-C6-C7-O8 9°; C5-C6-C9-C10 -73° | 0.056 |